Conformers, calculated (isolated molecules, atoms numbered as in the SMILES, hydrogens last, ±0.4 kJ/mol)

N#CC[SiH2]OCCCl:

conformer	shape	ΔE (kJ/mol)
1	C2-C3-Si4-O5 -56°; C3-Si4-O5-C6 90°; Si4-O5-C6-C7 118°; O5-C6-C7-Cl8 -66°	0.0
2	C2-C3-Si4-O5 70°; C3-Si4-O5-C6 -55°; Si4-O5-C6-C7 128°; O5-C6-C7-Cl8 -66°	0.3
3	C2-C3-Si4-O5 60°; C3-Si4-O5-C6 -79°; Si4-O5-C6-C7 -152°; O5-C6-C7-Cl8 -179°	3.3
4	C2-C3-Si4-O5 -180°; C3-Si4-O5-C6 180°; Si4-O5-C6-C7 -180°; O5-C6-C7-Cl8 -180°	5.3

16
N#CC[SiH2]OCCCl conformer 1, 0.0 kJ/mol
N -1.41 -1.98 1.94
C -1.45 -1.98 0.78
C -1.42 -1.90 -0.67
Si -0.02 -0.75 -1.21
O -0.22 0.70 -0.50
C 0.32 1.07 0.76
C 1.27 2.23 0.59
Cl 2.70 1.75 -0.36
H -1.27 -2.90 -1.09
H -2.37 -1.52 -1.03
H 1.25 -1.37 -0.81
H -0.12 -0.56 -2.66
H 0.84 0.23 1.23
H -0.50 1.37 1.41
H 0.79 3.04 0.06
H 1.62 2.58 1.56

16
N#CC[SiH2]OCCCl conformer 2, 0.3 kJ/mol
N 0.02 -2.50 -1.55
C -0.51 -2.11 -0.60
C -1.09 -1.58 0.62
Si 0.15 -0.56 1.61
O 0.52 0.84 0.87
C 1.01 0.99 -0.45
C 0.17 2.00 -1.19
Cl -1.50 1.40 -1.43
H -1.43 -2.41 1.24
H -1.95 -0.97 0.37
H 1.34 -1.41 1.81
H -0.46 -0.20 2.89
H 2.03 1.37 -0.40
H 1.02 0.04 -0.99
H 0.58 2.19 -2.17
H 0.09 2.92 -0.63

16
N#CC[SiH2]OCCCl conformer 3, 3.3 kJ/mol
N -0.99 -2.00 -2.10
C -1.62 -1.41 -1.33
C -2.33 -0.65 -0.32
Si -1.16 -0.15 1.08
O 0.06 0.77 0.52
C 1.21 0.27 -0.16
C 2.34 1.23 0.12
Cl 3.81 0.68 -0.73
H -2.76 0.25 -0.77
H -3.15 -1.25 0.08
H -1.92 0.66 2.03
H -0.64 -1.39 1.69
H 1.47 -0.73 0.19
H 1.01 0.21 -1.23
H 2.56 1.27 1.18
H 2.10 2.22 -0.24

16
N#CC[SiH2]OCCCl conformer 4, 5.3 kJ/mol
N -1.72 2.41 3.63
C -1.27 2.23 2.58
C -0.71 1.92 1.27
Si -0.46 0.07 1.07
O 0.18 -0.10 -0.42
C 0.53 -1.36 -0.97
C 1.08 -1.12 -2.35
Cl 1.53 -2.67 -3.09
H -1.37 2.28 0.49
H 0.25 2.42 1.16
H 0.47 -0.43 2.11
H -1.75 -0.63 1.19
H 1.28 -1.86 -0.35
H -0.35 -2.01 -1.03
H 1.97 -0.50 -2.31
H 0.34 -0.65 -2.99

N#C[SiH2]OC[C@H]1CO1:

conformer	shape	ΔE (kJ/mol)
1	C2-Si3-O4-C5 40°; Si3-O4-C5-C6 70°; O4-C5-C6-C7 -133°	0.0
2	C2-Si3-O4-C5 -84°; Si3-O4-C5-C6 62°; O4-C5-C6-C7 -141°	3.5
3	C2-Si3-O4-C5 -70°; Si3-O4-C5-C6 -100°; O4-C5-C6-C7 -23°	4.0
4	C2-Si3-O4-C5 59°; Si3-O4-C5-C6 163°; O4-C5-C6-C7 -152°	6.2
5	C2-Si3-O4-C5 60°; Si3-O4-C5-C6 179°; O4-C5-C6-C7 97°	7.5

15
N#C[SiH2]OC[C@H]1CO1 conformer 1, 0.0 kJ/mol
N 1.49 2.50 1.38
C 1.44 1.34 1.45
Si 1.26 -0.50 1.56
O -0.31 -0.87 1.33
C -1.15 -0.24 0.37
C -0.75 -0.63 -1.02
C -0.61 0.38 -2.06
O 0.55 -0.14 -1.39
H 1.59 -0.90 2.94
H 2.19 -1.09 0.60
H -2.17 -0.55 0.58
H -1.08 0.85 0.47
H -0.92 -1.66 -1.30
H -0.70 0.10 -3.10
H -0.84 1.41 -1.82

15
N#C[SiH2]OC[C@H]1CO1 conformer 2, 3.5 kJ/mol
N -0.96 -2.58 2.03
C -0.81 -2.26 0.93
Si -0.52 -1.82 -0.85
O 0.83 -0.94 -1.01
C 0.93 0.47 -0.85
C 0.60 0.88 0.55
C -0.17 2.10 0.80
O -0.80 0.82 0.84
H -1.72 -1.11 -1.33
H -0.29 -3.08 -1.55
H 1.96 0.74 -1.09
H 0.26 0.98 -1.54
H 1.23 0.48 1.34
H -0.08 2.60 1.75
H -0.46 2.72 -0.04

15
N#C[SiH2]OC[C@H]1CO1 conformer 3, 4.0 kJ/mol
N -1.24 -3.70 1.42
C -1.31 -2.55 1.30
Si -1.38 -0.71 1.08
O -0.80 -0.35 -0.40
C 0.57 -0.49 -0.74
C 1.29 0.82 -0.68
C 0.58 2.09 -0.81
O 1.03 1.62 0.47
H -0.59 -0.15 2.18
H -2.78 -0.30 1.10
H 1.07 -1.21 -0.08
H 0.62 -0.89 -1.75
H 2.33 0.78 -0.98
H -0.49 2.08 -0.94
H 1.11 2.96 -1.18

15
N#C[SiH2]OC[C@H]1CO1 conformer 4, 6.2 kJ/mol
N -0.46 -3.54 1.94
C -0.95 -2.85 1.15
Si -1.66 -1.70 -0.12
O -1.10 -0.20 0.17
C 0.29 0.11 0.15
C 0.44 1.59 0.05
C 1.63 2.16 -0.59
O 0.37 2.13 -1.27
H -3.12 -1.68 0.04
H -1.23 -2.23 -1.42
H 0.75 -0.25 1.08
H 0.78 -0.36 -0.70
H -0.09 2.17 0.79
H 2.38 1.50 -0.99
H 1.96 3.15 -0.29

N#C[SiH2]OCC=O:

conformer	shape	ΔE (kJ/mol)
1	C2-Si3-O4-C5 -37°; Si3-O4-C5-C6 -38°; O4-C5-C6-O7 7°	0.0
2	C2-Si3-O4-C5 -59°; Si3-O4-C5-C6 -178°; O4-C5-C6-O7 177°	10.2
3	C2-Si3-O4-C5 -63°; Si3-O4-C5-C6 105°; O4-C5-C6-O7 168°	12.7
4	C2-Si3-O4-C5 58°; Si3-O4-C5-C6 94°; O4-C5-C6-O7 -178°	13.8

12
N#C[SiH2]OCC=O conformer 1, 0.0 kJ/mol
N 2.71 0.55 -0.98
C 1.83 -0.20 -0.91
Si 0.34 -1.31 -0.82
O -0.99 -0.38 -0.62
C -1.13 0.79 0.13
C -0.38 0.75 1.43
O 0.37 -0.16 1.70
H 0.57 -2.35 0.17
H 0.19 -1.90 -2.15
H -2.19 0.94 0.35
H -0.79 1.67 -0.42
H -0.54 1.59 2.12

12
N#C[SiH2]OCC=O conformer 2, 10.2 kJ/mol
N -1.31 -2.25 2.20
C -0.95 -1.17 1.99
Si -0.33 0.53 1.61
O -0.27 0.71 -0.01
C 0.50 -0.13 -0.86
C 0.34 0.36 -2.28
O 0.94 -0.13 -3.20
H 1.00 0.63 2.22
H -1.28 1.51 2.13
H 1.56 -0.09 -0.59
H 0.16 -1.16 -0.81
H -0.36 1.20 -2.41

12
N#C[SiH2]OCC=O conformer 3, 12.7 kJ/mol
N -0.09 -2.93 -0.80
C 0.27 -1.86 -1.09
Si 0.79 -0.13 -1.49
O 0.74 0.77 -0.14
C -0.44 1.03 0.59
C -0.48 0.21 1.86
O -1.28 0.42 2.74
H -0.17 0.35 -2.50
H 2.17 -0.16 -1.97
H -0.46 2.09 0.86
H -1.34 0.82 0.01
H 0.27 -0.60 1.93

12
N#C[SiH2]OCC=O conformer 4, 13.8 kJ/mol
N -1.90 2.46 -1.48
C -0.88 2.01 -1.16
Si 0.73 1.24 -0.65
O 0.50 0.41 0.72
C -0.43 -0.65 0.87
C 0.25 -1.99 0.64
O -0.35 -3.03 0.68
H 1.70 2.30 -0.37
H 1.14 0.38 -1.77
H -1.28 -0.56 0.20
H -0.81 -0.63 1.89
H 1.33 -1.94 0.44

N#C[SiH2]OCc1ccccc1:

conformer	shape	ΔE (kJ/mol)
1	C2-Si3-O4-C5 51°; Si3-O4-C5-C6 49°; O4-C5-C6-C7 -104°	0.0
2	C2-Si3-O4-C5 75°; Si3-O4-C5-C6 -51°; O4-C5-C6-C7 -74°	3.0
3	C2-Si3-O4-C5 58°; Si3-O4-C5-C6 -111°; O4-C5-C6-C7 -79°	6.6
4	C2-Si3-O4-C5 -60°; Si3-O4-C5-C6 -178°; O4-C5-C6-C7 -98°	7.3
5	C2-Si3-O4-C5 -168°; Si3-O4-C5-C6 -46°; O4-C5-C6-C7 103°	8.0

N#C[SiH2]OCc1ccco1:

conformer	shape	ΔE (kJ/mol)
1	C2-Si3-O4-C5 74°; Si3-O4-C5-C6 -53°; O4-C5-C6-C7 -99°	0.0
2	C2-Si3-O4-C5 46°; Si3-O4-C5-C6 64°; O4-C5-C6-C7 105°	1.4
3	C2-Si3-O4-C5 -49°; Si3-O4-C5-C6 107°; O4-C5-C6-C7 -97°	5.1
4	C2-Si3-O4-C5 -55°; Si3-O4-C5-C6 106°; O4-C5-C6-C7 -99°	5.1

17
N#C[SiH2]OCc1ccco1 conformer 1, 0.0 kJ/mol
N -1.28 -0.91 2.48
C -0.26 -0.41 2.27
Si 1.38 0.42 1.94
O 2.02 -0.10 0.55
C 1.58 0.25 -0.77
C 0.14 0.02 -0.98
C -0.58 -0.98 -1.55
C -1.96 -0.65 -1.36
C -1.97 0.52 -0.68
O -0.70 0.95 -0.44
H 2.28 0.00 3.01
H 1.11 1.86 1.95
H 1.82 1.30 -0.96
H 2.15 -0.37 -1.46
H -0.18 -1.85 -2.04
H -2.82 -1.21 -1.67
H -2.75 1.15 -0.30

17
N#C[SiH2]OCc1ccco1 conformer 2, 1.4 kJ/mol
N 1.49 1.85 -3.06
C 0.57 1.21 -2.75
Si -0.87 0.16 -2.23
O -0.30 -1.18 -1.51
C 0.72 -1.22 -0.51
C 0.33 -0.53 0.74
C -0.06 -0.95 1.97
C -0.34 0.23 2.73
C -0.10 1.27 1.90
O 0.31 0.84 0.68
H -1.57 -0.27 -3.45
H -1.72 1.00 -1.38
H 1.63 -0.78 -0.91
H 0.90 -2.27 -0.29
H -0.14 -1.98 2.29
H -0.66 0.29 3.75
H -0.17 2.34 2.02

17
N#C[SiH2]OCc1ccco1 conformer 3, 5.1 kJ/mol
N 2.73 -1.36 -1.09
C 2.63 -0.34 -0.56
Si 2.40 1.33 0.22
O 0.83 1.55 0.55
C -0.22 1.31 -0.40
C -0.98 0.09 -0.07
C -0.90 -1.20 -0.50
C -1.87 -1.93 0.24
C -2.47 -1.04 1.06
O -1.94 0.20 0.89
H 2.91 2.29 -0.78
H 3.15 1.38 1.47
H -0.88 2.18 -0.37
H 0.18 1.21 -1.41
H -0.21 -1.57 -1.24
H -2.10 -2.98 0.17
H -3.25 -1.12 1.79

17
N#C[SiH2]OCc1ccco1 conformer 4, 5.1 kJ/mol
N 2.78 1.68 -0.15
C 2.35 1.10 0.76
Si 1.60 0.22 2.21
O 0.24 -0.53 1.76
C -0.86 0.14 1.12
C -0.92 -0.18 -0.32
C -0.49 0.47 -1.44
C -0.80 -0.39 -2.54
C -1.39 -1.49 -2.01
O -1.47 -1.38 -0.66
H 1.35 1.29 3.20
H 2.54 -0.78 2.69
H -0.77 1.22 1.24
H -1.76 -0.19 1.62
H 0.00 1.42 -1.46
H -0.61 -0.21 -3.58
H -1.79 -2.39 -2.43

N#Cc1ccc(CO[SiH2]CCl)cc1:

conformer	shape	ΔE (kJ/mol)
1	C5-C6-C7-O8 -21°; C6-C7-O8-Si9 -100°; C7-O8-Si9-C10 68°; O8-Si9-C10-Cl11 -70°	0.0
2	C5-C6-C7-O8 133°; C6-C7-O8-Si9 -73°; C7-O8-Si9-C10 79°; O8-Si9-C10-Cl11 62°	0.1
3	C5-C6-C7-O8 -151°; C6-C7-O8-Si9 85°; C7-O8-Si9-C10 86°; O8-Si9-C10-Cl11 -64°	2.4
4	C5-C6-C7-O8 -18°; C6-C7-O8-Si9 -178°; C7-O8-Si9-C10 173°; O8-Si9-C10-Cl11 180°	2.8